Distorted molecules: computed forces (eV/Å, ±0.009) and positions (Å); atoms in the order of the SMILES, hydrogens last

## N#Cc1ccc([C@H]2CC[C@H]([C@@H]3CO3)C2=O)cc1

Energy above the relaxed shape: 3.721 eV

30
forces, positions
N 23.859 20.569 -1.295 5.167 4.280 -0.507
C -25.030 -22.210 1.270 4.406 3.637 -0.466
C -1.053 1.501 -2.273 3.376 2.552 -0.401
C 1.903 -1.539 4.861 3.138 1.868 0.734
C -0.678 2.105 -1.767 2.205 0.814 0.893
C 0.532 -2.277 1.763 1.306 0.651 -0.188
C -1.797 2.679 1.371 0.282 -0.449 -0.101
C 0.705 -1.471 0.651 0.074 -1.205 1.166
C 0.007 0.459 4.684 -1.336 -1.862 0.965
C -0.815 -1.403 -0.789 -2.167 -0.705 0.427
C 2.180 -3.112 1.527 -3.350 -1.124 -0.426
C 0.246 0.186 0.355 -3.984 -2.470 -0.280
O -0.994 -0.477 -0.362 -2.985 -2.183 -1.294
C 1.549 -0.927 0.700 -1.170 0.100 -0.358
O -1.028 1.715 -1.336 -1.383 0.976 -1.116
C 2.619 2.095 1.161 1.472 1.308 -1.380
C 1.051 -0.683 2.315 2.469 2.288 -1.499
H -1.248 -0.110 -2.036 3.814 2.042 1.680
H 0.197 -0.096 -0.139 2.058 0.335 1.849
H 0.691 -1.821 -2.073 0.332 -1.103 -0.889
H -0.132 -0.183 -0.210 0.072 -0.529 2.034
H -0.935 0.473 0.073 0.908 -1.943 1.317
H -0.123 -0.488 -1.225 -1.264 -2.766 0.423
H 0.889 0.883 -2.239 -1.755 -2.225 2.033
H 0.135 0.644 1.016 -2.604 -0.108 1.191
H -1.693 2.329 -1.431 -3.891 -0.375 -0.830
H -0.529 0.983 -1.143 -3.639 -3.176 0.536
H 1.227 -0.072 0.371 -5.036 -2.575 -0.655
H -1.578 -0.432 -2.037 0.889 1.069 -2.179
H -0.157 0.682 -1.762 2.688 2.831 -2.354

Bond to hydrogen, length, relaxed length, force on H away from its neighbour:
C4–H18 1.176 1.080 -2.372
C5–H19 1.079 1.081 -0.107
C7–H20 1.025 1.098 2.789
C8–H21 1.100 1.092 -0.278
C8–H22 1.124 1.089 -0.995
C9–H23 1.056 1.091 1.038
C9–H24 1.203 1.088 -2.563
C10–H25 1.064 1.096 1.036
C11–H26 1.008 1.084 3.211
C12–H27 1.133 1.084 -1.597
C12–H28 1.122 1.082 -1.268
C16–H29 1.018 1.080 2.605
C17–H30 1.036 1.081 1.778

## C/N=C(\Cc1cccs1)[S@](C)=O

Energy above the relaxed shape: 6.486 eV

23
forces, positions
C -2.906 1.711 -3.070 -1.612 0.681 -2.382
N 2.610 2.328 5.291 -0.435 -0.123 -2.415
C -2.566 -7.523 -7.480 0.472 0.308 -1.413
C -23.197 2.894 0.966 0.806 1.257 -0.542
C -2.359 0.587 -2.394 0.174 0.868 0.880
C -5.209 0.703 -0.656 0.788 0.457 1.983
C 6.548 -0.506 0.527 -0.105 0.174 3.044
C -10.434 0.751 -2.035 -1.310 0.327 2.803
S 2.666 -0.579 1.362 -1.662 0.888 1.100
S -1.561 -3.751 -3.272 1.731 -0.896 -1.369
C 4.645 2.286 2.278 0.763 -2.349 -0.545
O 2.521 1.028 2.687 2.739 -0.455 -0.465
H 0.456 -0.096 2.264 -1.849 0.905 -3.535
H -0.347 -1.636 -0.561 -1.515 1.708 -1.864
H 2.311 0.705 0.161 -2.631 0.152 -2.116
H 19.266 4.653 3.747 1.581 1.448 -0.342
H 2.315 -1.523 0.522 0.074 2.208 -0.795
H 6.578 -0.585 0.447 1.739 0.417 1.963
H 0.570 -0.838 2.334 0.315 -0.130 3.924
H 2.148 0.538 -0.798 -2.281 0.090 3.390
H -0.250 -1.274 -1.161 0.573 -1.864 0.464
H -1.157 0.767 0.415 1.600 -3.114 -0.550
H -2.651 -0.641 -1.574 0.023 -2.611 -1.180

Bond to hydrogen, length, relaxed length, force on H away from its neighbour:
C1–H13 1.198 1.089 -2.287
C1–H14 1.154 1.091 -1.736
C1–H15 1.179 1.089 -2.278
C4–H16 0.823 1.090 20.136
C4–H17 1.226 1.088 -2.670
C6–H18 0.952 1.080 6.586
C7–H19 1.021 1.079 2.495
C8–H20 1.159 1.076 -2.313
C11–H21 1.136 1.087 -1.534
C11–H22 1.134 1.088 -1.373
C11–H23 1.010 1.088 3.099